Enthalpies of isomers of C9H14OS (computed, isolated molecules, 298.15 K, ±0.9 kJ/mol)

isomer: ΔH relative to the lowest isomer listed (kJ/mol)
C=CCC1=CCC[C@H]1[S@@](C)=O: 0.0
C=CCC1=CCC[C@H]1[S@](C)=O: 3.4